**Reaction energies, computed (gas phase, 298.15 K, machine-learned potential, ±0.6 kcal/mol)**

reaction	reaction enthalpy (kcal/mol)	Gibbs energy of reaction (kcal/mol)
C#Cc1ncc(C)cn1 + ClCl = C#Cc1ncc(CCl)cn1 + Cl	-25.7	-24.8
C#Cc1ncc(C)cn1 + O[N+](=O)[O-] = C#Cc1ncc(C)c([N+](=O)[O-])n1 + O	-25.6	-23.8
C#Cc1ncc(C)cn1 + ClCl = C#Cc1ncc(C)c(Cl)n1 + Cl	-31.5	-30.4
C#Cc1ncc(C)cn1 + [H][H] = C=Cc1ncc(C)cn1	-46.4	-37.4
C#Cc1ncc(C)cn1 + C = C#C + Cc1cnc(C)nc1	2.1	1.5